# Calculated tautomeric equilibria (gas phase, 298.15 K, ±4 kJ/mol)

tautomer A: tautomer B, ΔH (A to B) (kJ/mol), ΔG (A to B) (kJ/mol)
- CS(=O)(=O)COC(=O)C1C=NN=C1S(=O)(=O)Nc1ccccc1: CS(=O)(=O)COC(=O)c1c[nH]nc1S(=O)(=O)Nc1ccccc1, -120, -120
- CS(=O)(=O)COC(=O)c1cn[nH]c1S(=O)(=O)Nc1ccccc1: CS(=O)(=O)COC(=O)c1c[nH]nc1S(=O)(=O)Nc1ccccc1, 13, 12
- CS(=O)(=O)COC(O)=C1C=NN=C1S(=O)(=O)Nc1ccccc1: CS(=O)(=O)COC(=O)c1c[nH]nc1S(=O)(=O)Nc1ccccc1, -124, -125
- CS(=O)(=O)CS(=O)(=O)C1N=C2NC=C(OCBr)C=C2O1: CS(=O)(=O)CS(=O)(=O)C1Nc2ncc(OCBr)cc2O1, -21, -20